# Conformers of SCOCOCS (computed, gas phase, atoms numbered as in the SMILES, hydrogens last, machine-learned potential, ±0.1 kcal/mol)

| conformer | shape | energy above the lowest (kcal/mol) |
| --- | --- | --- |
| 1 | H8-S1-C2-O3 68°; S1-C2-O3-C4 72°; C2-O3-C4-O5 66°; O3-C4-O5-C6 60°; C4-O5-C6-S7 65° | 0.00 |
| 2 | H8-S1-C2-O3 76°; S1-C2-O3-C4 -90°; C2-O3-C4-O5 72°; O3-C4-O5-C6 61°; C4-O5-C6-S7 64° | 0.75 |
| 3 | H8-S1-C2-O3 87°; S1-C2-O3-C4 -68°; C2-O3-C4-O5 -66°; O3-C4-O5-C6 158°; C4-O5-C6-S7 -76° | 1.73 |
| 4 | H8-S1-C2-O3 69°; S1-C2-O3-C4 173°; C2-O3-C4-O5 -68°; O3-C4-O5-C6 -58°; C4-O5-C6-S7 -63° | 1.91 |
| 5 | H8-S1-C2-O3 -89°; S1-C2-O3-C4 65°; C2-O3-C4-O5 60°; O3-C4-O5-C6 69°; C4-O5-C6-S7 -180° | 2.34 |